Reaction enthalpies from bond strengths (calculated, gas phase, 298.15 K, bond dissociation enthalpies in kJ/mol, from a machine-learned potential, ±2 kJ/mol):

CC(=O)C(=O)CBr + OO (hydrogen peroxide) -> O=C(O)CBr + CC(=O)O (acetic acid): ΔH -390.4 kJ/mol
  broken: C-C in CC(=O)C(=O)CBr 302.3, O-O in OO (hydrogen peroxide) 209.5
  formed: C-O in O=C(O)CBr 444.7, C-O in CC(=O)O (acetic acid) 457.5

CC(=O)C(=O)CC(C)C + [H][H] (hydrogen) -> CCC (propane) + CC(=O)C(C)=O: ΔH -35.1 kJ/mol
  broken: C-C in CC(=O)C(=O)CC(C)C 339.3, H-H in [H][H] (hydrogen) 435.4
  formed: C-H in CCC (propane) 411.8, C-H in CC(=O)C(C)=O 398.0

CC(=O)C(=O)CC(F)F + N (ammonia) -> CC(=O)C(N)=O + CC(F)F: ΔH -62.2 kJ/mol
  broken: C-C in CC(=O)C(=O)CC(F)F 352.7, N-H in N (ammonia) 448.6
  formed: C-N in CC(=O)C(N)=O 424.5, C-H in CC(F)F 439.0

CC(=O)C(=O)CC1CO1 + Br (hydrogen bromide) -> BrC1CO1 (bromooxirane) + CC(=O)C(C)=O: ΔH 25.9 kJ/mol
  broken: C-C in CC(=O)C(=O)CC1CO1 369.8, Br-H in Br (hydrogen bromide) 364.7
  formed: C-Br in BrC1CO1 (bromooxirane) 310.6, C-H in CC(=O)C(C)=O 398.0

CC(=O)C(=O)CCCl + C (methane) -> CCCCl + CC(=O)C=O: ΔH 39.5 kJ/mol
  broken: C-C in CC(=O)C(=O)CCCl 347.1, C-H in C (methane) 438.0
  formed: C-C in CCCCl 374.9, C-H in CC(=O)C=O 370.7